## Bond lengths and angles, calculated (gas phase, atoms numbered as in the SMILES, hydrogens last)

### CSC/C=N\COC(C)=O

| bond | length (Å) |
| --- | --- |
| C1-S2 | 1.802 |
| S2-C3 | 1.809 |
| C3-C4 | 1.500 |
| C4=N5 | 1.271 |
| N5-C6 | 1.440 |
| C6-O7 | 1.425 |
| O7-C8 | 1.349 |
| C8-C9 | 1.497 |
| C8=O10 | 1.204 |
| C1-H11 | 1.087 |
| C1-H12 | 1.087 |
| C1-H13 | 1.088 |
| C3-H14 | 1.088 |
| C3-H15 | 1.090 |
| C4-H16 | 1.088 |
| C6-H17 | 1.089 |
| C6-H18 | 1.088 |
| C9-H19 | 1.088 |
| C9-H20 | 1.087 |
| C9-H21 | 1.084 |

| angle | value (degrees) |
| --- | --- |
| C1-S2-C3 | 99.5 |
| S2-C3-C4 | 109.9 |
| C3-C4-N5 | 128.7 |
| C4-N5-C6 | 119.5 |
| N5-C6-O7 | 108.9 |
| C6-O7-C8 | 114.7 |
| O7-C8-C9 | 110.9 |
| O7-C8-O10 | 123.5 |
| C9-C8-O10 | 125.7 |

### CSC/C=N\CS

| bond | length (Å) |
| --- | --- |
| C1-S2 | 1.800 |
| S2-C3 | 1.811 |
| C3-C4 | 1.499 |
| C4=N5 | 1.273 |
| N5-C6 | 1.451 |
| C6-S7 | 1.816 |
| C1-H8 | 1.088 |
| C1-H9 | 1.089 |
| C1-H10 | 1.087 |
| C3-H11 | 1.087 |
| C3-H12 | 1.090 |
| C4-H13 | 1.088 |
| C6-H14 | 1.085 |
| C6-H15 | 1.092 |
| S7-H16 | 1.338 |

| angle | value (degrees) |
| --- | --- |
| C1-S2-C3 | 99.2 |
| S2-C3-C4 | 109.9 |
| C3-C4-N5 | 129.0 |
| C4-N5-C6 | 119.4 |
| N5-C6-S7 | 113.0 |

### CSC/C=N/CS(C)(=O)=O

| bond | length (Å) |
| --- | --- |
| C1-S2 | 1.803 |
| S2-C3 | 1.810 |
| C3-C4 | 1.488 |
| C4=N5 | 1.272 |
| N5-C6 | 1.439 |
| C6-S7 | 1.791 |
| S7-C8 | 1.763 |
| S7=O9 | 1.433 |
| S7=O10 | 1.435 |
| C1-H11 | 1.087 |
| C1-H12 | 1.088 |
| C1-H13 | 1.087 |
| C3-H14 | 1.088 |
| C3-H15 | 1.090 |
| C4-H16 | 1.095 |
| C6-H17 | 1.096 |
| C6-H18 | 1.089 |
| C8-H19 | 1.087 |
| C8-H20 | 1.086 |
| C8-H21 | 1.086 |

| angle | value (degrees) |
| --- | --- |
| C1-S2-C3 | 99.5 |
| S2-C3-C4 | 110.1 |
| C3-C4-N5 | 121.2 |
| C4-N5-C6 | 116.5 |
| N5-C6-S7 | 110.0 |
| C6-S7-C8 | 103.5 |
| C6-S7-O9 | 106.9 |
| C6-S7-O10 | 107.7 |
| C8-S7-O9 | 109.1 |
| C8-S7-O10 | 108.1 |
| O9-S7-O10 | 120.2 |

### CSC/N=C/CC(C)C

| bond | length (Å) |
| --- | --- |
| C1-S2 | 1.801 |
| S2-C3 | 1.804 |
| C3-N4 | 1.448 |
| N4=C5 | 1.270 |
| C5-C6 | 1.491 |
| C6-C7 | 1.534 |
| C7-C8 | 1.523 |
| C7-C9 | 1.524 |
| C1-H10 | 1.088 |
| C1-H11 | 1.087 |
| C1-H12 | 1.086 |
| C3-H13 | 1.090 |
| C3-H14 | 1.096 |
| C5-H15 | 1.099 |
| C6-H16 | 1.091 |
| C6-H17 | 1.093 |
| C7-H18 | 1.095 |
| C8-H19 | 1.090 |
| C8-H20 | 1.090 |
| C8-H21 | 1.092 |
| C9-H22 | 1.090 |
| C9-H23 | 1.092 |
| C9-H24 | 1.090 |

| angle | value (degrees) |
| --- | --- |
| C1-S2-C3 | 98.8 |
| S2-C3-N4 | 111.2 |
| C3-N4-C5 | 116.6 |
| N4-C5-C6 | 122.4 |
| C5-C6-C7 | 111.8 |
| C6-C7-C8 | 110.1 |
| C6-C7-C9 | 111.0 |
| C8-C7-C9 | 110.9 |

### CSC/N=C/CCO

| bond | length (Å) |
| --- | --- |
| C1-S2 | 1.801 |
| S2-C3 | 1.802 |
| C3-N4 | 1.449 |
| N4=C5 | 1.271 |
| C5-C6 | 1.496 |
| C6-C7 | 1.519 |
| C7-O8 | 1.413 |
| C1-H9 | 1.088 |
| C1-H10 | 1.086 |
| C1-H11 | 1.087 |
| C3-H12 | 1.095 |
| C3-H13 | 1.090 |
| C5-H14 | 1.096 |
| C6-H15 | 1.093 |
| C6-H16 | 1.094 |
| C7-H17 | 1.094 |
| C7-H18 | 1.088 |
| O8-H19 | 0.964 |

| angle | value (degrees) |
| --- | --- |
| C1-S2-C3 | 98.9 |
| S2-C3-N4 | 111.6 |
| C3-N4-C5 | 117.1 |
| N4-C5-C6 | 122.1 |
| C5-C6-C7 | 113.5 |
| C6-C7-O8 | 112.3 |

### CSC/N=C/CCl

| bond | length (Å) |
| --- | --- |
| C1-S2 | 1.804 |
| S2-C3 | 1.808 |
| C3-N4 | 1.453 |
| N4=C5 | 1.265 |
| C5-C6 | 1.491 |
| C6-Cl7 | 1.790 |
| C1-H8 | 1.087 |
| C1-H9 | 1.088 |
| C1-H10 | 1.088 |
| C3-H11 | 1.090 |
| C3-H12 | 1.090 |
| C5-H13 | 1.092 |
| C6-H14 | 1.087 |
| C6-H15 | 1.084 |

| angle | value (degrees) |
| --- | --- |
| C1-S2-C3 | 99.2 |
| S2-C3-N4 | 120.0 |
| C3-N4-C5 | 120.0 |
| N4-C5-C6 | 119.7 |
| C5-C6-Cl7 | 109.1 |